Calculated enthalpies of homolysis (gas phase, 298.15 K, ±0.5 kcal/mol)

N#Cc1ccnc(C(N)=O)c1:

| bond | radicals formed | enthalpy of homolysis (kcal/mol) |
| --- | --- | --- |
| C-C | [C]#N + NC(=O)c1c[c]ccn1 | 130.2 |
| C-C | N#Cc1c[c]ncc1 + N[C]=O | 99.8 |
| C-N | N#Cc1ccnc([C]=O)c1 + [NH2] | 105.8 |
| C-H | N#Cc1[c]cnc(C(N)=O)c1 + [H] | 115.7 |
| C-H | N#Cc1c[c]nc(C(N)=O)c1 + [H] | 109.0 |
| N-H | N#Cc1ccnc(C([NH])=O)c1 + [H] | 117.1 |
| C-H | N#Cc1[c]c(C(N)=O)ncc1 + [H] | 117.6 |

N#Cc1ccnc(C2CC2)c1:

| bond | radicals formed | enthalpy of homolysis (kcal/mol) |
| --- | --- | --- |
| C-C | [C]#N + [c]1ccnc(C2CC2)c1 | 131.3 |
| C-C | N#Cc1c[c]ncc1 + [CH]1CC1 | 112.2 |
| C-H | N#Cc1[c]cnc(C2CC2)c1 + [H] | 115.6 |
| C-H | N#Cc1c[c]nc(C2CC2)c1 + [H] | 107.6 |
| C-H | N#Cc1ccnc([C]2CC2)c1 + [H] | 101.3 |
| C-H | N#Cc1ccnc(C2[CH]C2)c1 + [H] | 113.0 |
| C-H | N#Cc1[c]c(C2CC2)ncc1 + [H] | 114.7 |

N#Cc1ccnc(CN)c1:

| bond | radicals formed | enthalpy of homolysis (kcal/mol) |
| --- | --- | --- |
| C-C | [C]#N + NCc1c[c]ccn1 | 131.2 |
| C-C | N#Cc1c[c]ncc1 + [CH2]N | 93.5 |
| C-N | [CH2]c1cc(C#N)ccn1 + [NH2] | 75.2 |
| C-H | N#Cc1[c]cnc(CN)c1 + [H] | 115.3 |
| C-H | N#Cc1c[c]nc(CN)c1 + [H] | 107.8 |
| C-H | N#Cc1ccnc([CH]N)c1 + [H] | 75.4 |
| N-H | N#Cc1ccnc(C[NH])c1 + [H] | 99.7 |
| C-H | N#Cc1[c]c(CN)ncc1 + [H] | 115.1 |

N#Cc1ccnc(Cc2ccccc2)c1:

| bond | radicals formed | enthalpy of homolysis (kcal/mol) |
| --- | --- | --- |
| C-C | [C]#N + [c]1ccnc(Cc2ccccc2)c1 | 131.1 |
| C-C | N#Cc1c[c]ncc1 + [CH2]c1ccccc1 | 88.4 |
| C-C | [CH2]c1cc(C#N)ccn1 + [c]1ccccc1 | 92.1 |
| C-H | N#Cc1[c]cnc(Cc2ccccc2)c1 + [H] | 115.4 |
| C-H | N#Cc1c[c]nc(Cc2ccccc2)c1 + [H] | 107.9 |
| C-H | N#Cc1ccnc([CH]c2ccccc2)c1 + [H] | 81.9 |
| C-H | N#Cc1ccnc(Cc2[c]cccc2)c1 + [H] | 112.5 |
| C-H | N#Cc1ccnc(Cc2c[c]ccc2)c1 + [H] | 112.6 |
| C-H | N#Cc1ccnc(Cc2cc[c]cc2)c1 + [H] | 113.0 |
| C-H | N#Cc1[c]c(Cc2ccccc2)ncc1 + [H] | 114.7 |